**Computed enthalpies of homolysis (isolated molecules, 298.15 K, some bonds left out, ±2 kJ/mol)**

OC1CCCC(Br)C1

bond: radicals formed | enthalpy of homolysis (kJ/mol)
O-H: [O]C1CCCC(Br)C1 + [H] | 444.4
C-H: OC1[CH]CCC(Br)C1 + [H] | 418.9
C-H: OC1C[CH]CC(Br)C1 + [H] | 414.8
C-H: OC1CCC[C](Br)C1 + [H] | 408.1
C-H: OC1[CH]C(Br)CCC1 + [H] | 407.5
C-O: [OH] + BrC1C[CH]CCC1 | 399.3
C-H: O[C]1CCCC(Br)C1 + [H] | 394.3
C-Br: OC1C[CH]CCC1 + [Br] | 299.8

C=C(CC#N)COC=CCl

C-H: [CH]=C(CC#N)COC=CCl + [H] | 473.5
C-H: C=C(CC#N)COC=[C]Cl + [H] | 461.8
C-H: C=C(CC#N)CO[C]=CCl + [H] | 453.0
C-C: [CH2]C(=C)COC=CCl + [C]#N | 450.7
C-O: C=C(C[O])CC#N + [CH]=CCl | 417.7
C-C: C=[C]CC#N + [CH2]OC=CCl | 415.5
C-Cl: [CH]=COCC(=C)CC#N + [Cl] | 392.5
C-C: C=[C]COC=CCl + [CH2]C#N | 391.5
C-H: C=C([CH]OC=CCl)CC#N + [H] | 353.2
C-H: C=C([CH]C#N)COC=CCl + [H] | 350.0
C-O: [CH2]C(=C)CC#N + [O]C=CCl | 198.8

FC(F)C(Cl)CS

C-F: [F] + F[CH]C(Cl)CS | 497.3
C-H: F[C](F)C(Cl)CS + [H] | 421.9
C-H: FC(F)[C](Cl)CS + [H] | 405.3
C-H: FC(F)C(Cl)[CH]S + [H] | 394.1
C-C: F[CH]F + SC[CH]Cl | 375.8
S-H: FC(F)C(Cl)C[S] + [H] | 368.4
C-C: FC(F)[CH]Cl + [CH2]S | 347.9
C-Cl: FC(F)[CH]CS + [Cl] | 346.6
C-S: [CH2]C(Cl)C(F)F + [SH] | 312.2

O=Cc1nccc(C(=O)O)n1

C-H: O=Cc1nc[c]c(C(=O)O)n1 + [H] | 491.4
O-H: [O]C(=O)c1ccnc(C=O)n1 + [H] | 477.8
C-O: O=[C]c1ccnc(C=O)n1 + [OH] | 475.8
C-H: O=Cc1n[c]cc(C(=O)O)n1 + [H] | 454.7
C-C: O=Cc1n[c]ccn1 + O=[C]O | 419.3
C-H: O=[C]c1nccc(C(=O)O)n1 + [H] | 387.5
C-C: [CH]=O + O=C(O)c1ccn[c]n1 | 385.9

CC(C)(C)c1ccc2c([N+](=O)[O-])c[nH]c2c1

C-H: CC(C)(C)c1ccc2c([N+](=O)[O-])[c][nH]c2c1 + [H] | 509.9
C-H: CC(C)(C)c1c[c]c2c([N+](=O)[O-])c[nH]c2c1 + [H] | 480.4
C-H: CC(C)(C)c1[c]c2[nH]cc([N+](=O)[O-])c2cc1 + [H] | 471.7
C-H: CC(C)(C)c1[c]cc2c([N+](=O)[O-])c[nH]c2c1 + [H] | 467.9
C-H: [CH2]C(C)(C)c1ccc2c([N+](=O)[O-])c[nH]c2c1 + [H] | 428.3
C-C: C[C](C)C + O=[N+]([O-])c1c[nH]c2c[c]ccc12 | 414.8
N-H: CC(C)(C)c1ccc2c(c1)[N]C=C2[N+](=O)[O-] + [H] | 393.7
C-N: CC(C)(C)c1ccc2[c]c[nH]c2c1 + O=[N+][O-] | 341.2
C-C: [CH3] + C[C](C)c1ccc2c([N+](=O)[O-])c[nH]c2c1 | 316.6

Cc1nc(O)nn1CC(=O)c1cnc[nH]1

C-O: Cc1n[c]nn1CC(=O)c1cnc[nH]1 + [OH] | 507.3
C-H: Cc1nc(O)nn1CC(=O)c1[c]nc[nH]1 + [H] | 492.9
C-H: Cc1nc(O)nn1CC(=O)c1cn[c][nH]1 + [H] | 491.4
C-C: [CH3] + O=C(Cn1[c]nc(O)n1)c1cnc[nH]1 | 480.3
C-C: Cc1nc(O)nn1C[C]=O + [c]1cnc[nH]1 | 469.9
N-H: Cc1nc(O)nn1CC(=O)C1=CN=C[N]1 + [H] | 425.1
C-H: [CH2]c1nc(O)nn1CC(=O)c1cnc[nH]1 + [H] | 384.4
O-H: Cc1nc([O])nn1CC(=O)c1cnc[nH]1 + [H] | 377.3
C-H: Cc1nc(O)nn1[CH]C(=O)c1cnc[nH]1 + [H] | 370.8
C-C: [CH2]n1nc(O)nc1C + O=[C]c1cnc[nH]1 | 332.9
C-N: CC1=NC(O)=N[N]1 + [CH2]C(=O)c1cnc[nH]1 | 324.7

N#Cc1ncc(-c2ccccc2)cn1

C-C: [C]#N + [c]1ncc(-c2ccccc2)cn1 | 525.7
C-C: N#Cc1nc[c]cn1 + [c]1ccccc1 | 505.4
C-H: N#Cc1ncc(-c2cc[c]cc2)cn1 + [H] | 474.2
C-H: N#Cc1ncc(-c2c[c]ccc2)cn1 + [H] | 473.6
C-H: N#Cc1ncc(-c2[c]cccc2)cn1 + [H] | 472.1
C-H: N#Cc1n[c]c(-c2ccccc2)cn1 + [H] | 449.1